Computed deprotonation enthalpies (gas phase, 298.15 K, from a machine-learned potential, ±0.5 kcal/mol)

**CS(=O)(=O)c1coc(F)n1**

ion formed,atom,deprotonation enthalpy (kcal/mol)
[CH2-]S(=O)(=O)c1coc(F)n1,C,356.9

**O=C1C=CC=CC1C1CO1**

ion formed,atom,deprotonation enthalpy (kcal/mol)
O=c1cccc[c-]1C1CO1,C,323.4

**NC(=O)c1cnc(C(N)=O)cn1**

ion formed,atom,deprotonation enthalpy (kcal/mol)
[NH-]C(=O)c1cnc(C(N)=O)cn1,N,352.4

**CS(=O)(=O)CNCN**

ion formed,atom,deprotonation enthalpy (kcal/mol)
[CH2-]S(=O)(=O)CNCN,C,360.7
CS(=O)(=O)[CH-]NCN,C,367.1
CS(=O)(=O)CNC[NH-],N,374.8